Computed bonds broken and formed (isolated molecules, 298.15 K, bond dissociation enthalpies in kJ/mol, from a machine-learned potential, ±2 kJ/mol)

Cc1cc(O)no1 + O → OCc1cc(O)no1 + [H][H]; broken C-H in Cc1cc(O)no1 378.1, O-H in O 496.4; formed C-O in OCc1cc(O)no1 331.8, H-H in [H][H] 435.4; ΔH 874.5 - 767.2 = 107.3 kJ/mol

Clc1cc(Br)no1 + C → Cc1cc(Br)no1 + Cl; broken C-Cl in Clc1cc(Br)no1 414.9, C-H in C 438.0; formed C-C in Cc1cc(Br)no1 473.0, Cl-H in Cl 431.1; ΔH 852.9 - 904.1 = -51.2 kJ/mol

Clc1cc(Cl)on1 + Cl → ClCl + Clc1ccno1; broken Cl-C in Clc1cc(Cl)on1 407.8, Cl-H in Cl 431.1; formed Cl-Cl in ClCl 242.0, C-H in Clc1ccno1 488.4; ΔH 838.9 - 730.4 = 108.5 kJ/mol

Fc1cc(C2CC2)no1 + F → Fc1cc(F)on1 + C1CC1; broken C-C in Fc1cc(C2CC2)no1 498.0, F-H in F 570.3; formed C-F in Fc1cc(F)on1 532.5, C-H in C1CC1 454.7; ΔH 1068.3 - 987.2 = 81.1 kJ/mol

N#Cc1cc(CO)no1 + Cl → N#Cc1cc(C(O)Cl)no1 + [H][H]; broken C-H in N#Cc1cc(CO)no1 347.9, Cl-H in Cl 431.1; formed C-Cl in N#Cc1cc(C(O)Cl)no1 286.8, H-H in [H][H] 435.4; ΔH 779.0 - 722.2 = 56.8 kJ/mol

N#Cc1cc(Cl)no1 + C → Cc1cc(Cl)no1 + C#N; broken C-C in N#Cc1cc(Cl)no1 556.5, C-H in C 438.0; formed C-C in Cc1cc(Cl)no1 473.4, C-H in C#N 528.3; ΔH 994.5 - 1001.7 = -7.2 kJ/mol

N#Cc1cc(Cl)on1 + C → CCl + N#Cc1ccon1; broken Cl-C in N#Cc1cc(Cl)on1 416.6, C-H in C 438.0; formed Cl-C in CCl 349.7, C-H in N#Cc1ccon1 501.8; ΔH 854.6 - 851.5 = 3.1 kJ/mol

N#Cc1cc(O)no1 + CCl → C + N#Cc1onc(O)c1Cl; broken H-C in N#Cc1cc(O)no1 516.8, C-Cl in CCl 349.7; formed H-C in C 438.0, C-Cl in N#Cc1onc(O)c1Cl 422.4; ΔH 866.5 - 860.4 = 6.1 kJ/mol